## Calculated deprotonation enthalpy by substituent (gas phase, 298.15 K, from a machine-learned potential, ±0.4 kcal/mol)

substituent	molecule	product	deprotonation enthalpy (kcal/mol)
carboxy	O=C(O)C(O)Cl	O=C(O)[C-](O)Cl	364.0
cyano	N#CC(O)Cl	N#C[C-](O)Cl	360.8
nitro	O=[N+]([O-])C(O)Cl	O=[N+]([O-])[C-](O)Cl	346.7
methoxycarbonyl	COC(=O)C(O)Cl	COC(=O)[C-](O)Cl	367.9
methylsulfonyl	CS(=O)(=O)C(O)Cl	CS(=O)(=O)[C-](O)Cl	359.5